# Computed geometry (gas phase, Å, at the energy minimum)

26
C9H13N3O
C 3.801 1.062 0.911
H -2.200 -0.609 -1.339
C -2.757 0.566 0.348
C 1.634 0.451 0.406
C -1.881 -0.512 -0.297
H -0.857 -0.290 -2.969
N 0.015 0.180 -2.782
C -2.089 -1.871 0.376
H 4.232 0.277 0.289
C 0.368 0.152 -1.425
H -2.641 1.518 -0.167
O 2.519 0.670 1.382
H 2.528 0.784 -1.554
C 1.682 0.509 -0.951
H -1.820 -1.834 1.431
C -0.026 -0.039 2.070
N -0.377 -0.147 3.170
H 4.412 1.216 1.792
H -3.806 0.274 0.307
H 0.735 -0.210 -3.371
H -1.485 -2.640 -0.104
H 3.728 1.986 0.338
H -3.137 -2.164 0.313
N 0.358 0.079 0.796
H -2.493 0.708 1.396
C -0.443 -0.116 -0.364
SMILES: COc1cc(N)c(C(C)C)n1C#N

27
C9H10BrN5O2
C -0.265 1.199 -0.262
C 1.111 2.320 1.317
C -1.600 1.034 -0.921
O -3.773 1.244 -1.163
H 1.172 3.142 2.027
O 1.480 2.792 0.025
C 2.082 -2.436 -0.110
H 1.776 1.515 1.629
H -1.160 -1.232 -0.145
H -4.491 1.593 -0.630
C 0.077 -3.614 0.052
N 2.083 -4.728 0.097
N 2.749 -3.584 -0.024
H -1.000 -3.715 0.096
H 1.142 1.871 -1.785
H -1.035 2.614 1.157
H 2.676 -1.538 -0.206
N 0.765 -4.757 0.138
H -1.644 0.565 -1.902
N -2.657 1.460 -0.355
H -0.070 3.091 -1.309
C -0.071 -1.136 -0.164
C 0.694 -2.386 -0.078
C -0.308 1.809 1.148
Br -0.845 0.611 2.559
N 0.534 -0.020 -0.239
C 0.577 2.286 -0.952
SMILES: O/N=C/[C@@]1(/N=C/c2cnnnc2)COC[C@@H]1Br